Computed conformers (gas phase, atoms numbered as in the SMILES, hydrogens last, ±0.4 kJ/mol):

NC(=O)CCCCCF

| conformer | shape | relative energy (kJ/mol) |
| --- | --- | --- |
| 1 | H10-N1-C2-O3 -171°; N1-C2-C4-C5 -178°; C2-C4-C5-C6 -179°; C4-C5-C6-C7 -179°; C5-C6-C7-C8 180° | 0.0 |
| 2 | H10-N1-C2-O3 9°; N1-C2-C4-C5 82°; C2-C4-C5-C6 -170°; C4-C5-C6-C7 62°; C5-C6-C7-C8 54° | 0.1 |
| 3 | H10-N1-C2-O3 10°; N1-C2-C4-C5 -146°; C2-C4-C5-C6 64°; C4-C5-C6-C7 61°; C5-C6-C7-C8 172° | 0.9 |
| 4 | H10-N1-C2-O3 -171°; N1-C2-C4-C5 149°; C2-C4-C5-C6 -62°; C4-C5-C6-C7 -57°; C5-C6-C7-C8 -60° | 1.3 |
| 5 | H10-N1-C2-O3 5°; N1-C2-C4-C5 32°; C2-C4-C5-C6 64°; C4-C5-C6-C7 -163°; C5-C6-C7-C8 85° | 1.7 |

NC(=O)CCCCCS

| conformer | shape | relative energy (kJ/mol) |
| --- | --- | --- |
| 1 | H10-N1-C2-O3 -177°; N1-C2-C4-C5 150°; C2-C4-C5-C6 -80°; C4-C5-C6-C7 63°; C5-C6-C7-C8 67° | 0.0 |
| 2 | H10-N1-C2-O3 7°; N1-C2-C4-C5 -150°; C2-C4-C5-C6 69°; C4-C5-C6-C7 -173°; C5-C6-C7-C8 -58° | 1.6 |
| 3 | H10-N1-C2-O3 6°; N1-C2-C4-C5 -160°; C2-C4-C5-C6 68°; C4-C5-C6-C7 -171°; C5-C6-C7-C8 97° | 1.8 |
| 4 | H10-N1-C2-O3 6°; N1-C2-C4-C5 178°; C2-C4-C5-C6 179°; C4-C5-C6-C7 180°; C5-C6-C7-C8 179° | 3.1 |
| 5 | H10-N1-C2-O3 -5°; N1-C2-C4-C5 178°; C2-C4-C5-C6 -180°; C4-C5-C6-C7 -180°; C5-C6-C7-C8 179° | 3.2 |

NCCCCCCC1CC1

| conformer | shape | relative energy (kJ/mol) |
| --- | --- | --- |
| 1 | H11-N1-C2-C3 -63°; N1-C2-C3-C4 -178°; C2-C3-C4-C5 -176°; C3-C4-C5-C6 -65°; C4-C5-C6-C7 -176° | 0.0 |
| 2 | H11-N1-C2-C3 -176°; N1-C2-C3-C4 64°; C2-C3-C4-C5 -180°; C3-C4-C5-C6 175°; C4-C5-C6-C7 62° | 0.6 |
| 3 | H11-N1-C2-C3 71°; N1-C2-C3-C4 -64°; C2-C3-C4-C5 180°; C3-C4-C5-C6 64°; C4-C5-C6-C7 176° | 0.7 |
| 4 | H11-N1-C2-C3 -57°; N1-C2-C3-C4 -58°; C2-C3-C4-C5 -57°; C3-C4-C5-C6 -60°; C4-C5-C6-C7 -175° | 1.1 |
| 5 | H11-N1-C2-C3 -63°; N1-C2-C3-C4 59°; C2-C3-C4-C5 57°; C3-C4-C5-C6 60°; C4-C5-C6-C7 176° | 1.3 |

NCCCCCCCN

| conformer | shape | relative energy (kJ/mol) |
| --- | --- | --- |
| 1 | H10-N1-C2-C3 -175°; N1-C2-C3-C4 64°; C2-C3-C4-C5 -180°; C3-C4-C5-C6 179°; C4-C5-C6-C7 179° | 0.0 |
| 2 | H10-N1-C2-C3 179°; N1-C2-C3-C4 -179°; C2-C3-C4-C5 -180°; C3-C4-C5-C6 -180°; C4-C5-C6-C7 -175° | 2.6 |
| 3 | H10-N1-C2-C3 -179°; N1-C2-C3-C4 179°; C2-C3-C4-C5 179°; C3-C4-C5-C6 -175°; C4-C5-C6-C7 -59° | 2.8 |
| 4 | H10-N1-C2-C3 63°; N1-C2-C3-C4 179°; C2-C3-C4-C5 180°; C3-C4-C5-C6 -176°; C4-C5-C6-C7 -60° | 2.8 |
| 5 | H10-N1-C2-C3 61°; N1-C2-C3-C4 -58°; C2-C3-C4-C5 -57°; C3-C4-C5-C6 -60°; C4-C5-C6-C7 -174° | 3.1 |